## Calculated conformers of NC(=O)[C@@H]1CCN[C@@H](CC[C@H](O)CO)CC1 (gas phase, atoms numbered as in the SMILES, hydrogens last, from a machine-learned potential, ±0.1 kcal/mol)

conformer,shape,energy above the lowest (kcal/mol)
1,H17-N1-C2-O3 179°; N1-C2-C4-C5 -117°; N7-C8-C9-C10 71°; C8-C9-C10-C11 -80°; C9-C10-C11-O12 70°; hydrogen bond O12-H···N7 1.78 Å,0.00
2,H17-N1-C2-O3 4°; N1-C2-C4-C5 -151°; N7-C8-C9-C10 -40°; C8-C9-C10-C11 -72°; C9-C10-C11-O12 -174°; hydrogen bond O14-H···N7 1.93 Å,0.42
3,H17-N1-C2-O3 171°; N1-C2-C4-C5 40°; N7-C8-C9-C10 -83°; C8-C9-C10-C11 60°; C9-C10-C11-O12 31°; hydrogen bond O12-H···N7 1.84 Å; hydrogen bond O14-H···O12 2.10 Å,1.63
4,H17-N1-C2-O3 174°; N1-C2-C4-C5 -95°; N7-C8-C9-C10 62°; C8-C9-C10-C11 -169°; C9-C10-C11-O12 -60°,3.06
5,H17-N1-C2-O3 -171°; N1-C2-C4-C5 92°; N7-C8-C9-C10 -68°; C8-C9-C10-C11 179°; C9-C10-C11-O12 -178°,3.68